Electron affinities of radicals, computed (gas phase, 298.15 K, ±0.4 kcal/mol):

radical	anion	electron affinity (kcal/mol)
CSS[CH]C=O	CSS[CH-]C=O	57.0
CSSC[CH]C#N	CSSC[CH-]C#N	46.8
CSSCC[NH]	CSSCC[NH-]	25.7